## Calculated geometry (isolated molecules, Å, at the energy minimum)

17
C5H8F2N2
N 2.70 -0.33 -1.60
C 1.04 -1.31 -0.16
H -0.80 0.75 -0.18
H 2.97 0.40 -0.96
H -3.62 0.97 1.34
N -1.69 0.27 1.61
H 1.01 -1.33 -2.26
C 1.28 -0.63 -1.47
C 0.12 -1.00 0.77
H 0.06 -1.59 1.68
F -2.57 2.06 2.64
C -2.60 1.34 1.50
F -2.32 2.21 0.49
H 1.71 -2.14 0.04
C -0.83 0.09 0.68
H 0.63 0.24 -1.59
H 2.91 -0.00 -2.53

Structure: NC/C=C\C=N\C(F)F

18
C5H9N3O
H 2.09 -2.36 1.25
N 2.83 -1.89 0.74
C -2.60 1.75 0.01
H 0.96 -0.69 -1.94
H 2.32 -2.63 -1.12
C 1.22 -0.84 -0.90
H 3.29 -1.19 -1.15
H -0.96 0.61 -1.39
C 2.45 -1.66 -0.64
N -3.35 2.26 1.01
C 0.43 -0.29 0.03
N -1.49 1.01 0.56
H -3.07 2.11 1.96
H 2.99 -1.01 1.22
H -4.15 2.82 0.79
H 0.63 -0.41 1.09
O -2.84 1.90 -1.17
C -0.74 0.49 -0.33

Structure: NC/C=C/C=N/C(N)=O

18
C5H9N3O
C 2.02 0.01 1.35
H 3.91 -0.76 1.58
H -3.23 -1.32 -2.04
C 1.29 0.79 0.30
N -2.06 -0.65 -0.03
H 2.17 0.66 2.21
H -0.45 -1.17 1.03
H -3.78 0.21 -2.60
O -2.82 1.45 -0.65
C 0.04 0.60 -0.14
H -0.36 1.28 -0.89
H 3.27 -1.02 0.10
N 3.35 -0.34 0.84
C -2.68 0.28 -0.90
N -3.14 -0.32 -2.03
C -0.85 -0.45 0.32
H 1.44 -0.84 1.69
H 1.88 1.60 -0.13

Structure: NC/C=C\C=N/C(N)=O